# Calculated conformers (isolated molecules, atoms numbered as in the SMILES, hydrogens last, from a machine-learned potential, ±0.004 eV)

## C/C=C\[C@H]1C[C@@H]1c1ccc(C)cc1

conformer	shape	ΔE (eV)
1	C2-C3-C4-C5 147°; C5-C6-C7-C8 52°	0.000
2	C2-C3-C4-C5 -134°; C5-C6-C7-C8 149°	0.010
3	C2-C3-C4-C5 54°; C5-C6-C7-C8 -36°	0.036
4	C2-C3-C4-C5 -123°; C5-C6-C7-C8 79°	0.062
5	C2-C3-C4-C5 63°; C5-C6-C7-C8 -127°	0.079

## N#C[C@H]1C[C@H]1/C=C/C1CC1

conformer	shape	ΔE (eV)
1	C4-C5-C6-C7 -150°; C6-C7-C8-C9 91°	0.000
2	C4-C5-C6-C7 -19°; C6-C7-C8-C9 -88°	0.030
3	C4-C5-C6-C7 -21°; C6-C7-C8-C9 95°	0.061
4	C4-C5-C6-C7 114°; C6-C7-C8-C9 -22°	0.096

## N#C[C@H]1C[C@H]1/C=C\C1CC1

conformer	shape	ΔE (eV)
1	C4-C5-C6-C7 137°; C6-C7-C8-C9 -141°	0.000
2	C4-C5-C6-C7 -54°; C6-C7-C8-C9 -151°	0.002
3	C4-C5-C6-C7 128°; C6-C7-C8-C9 111°	0.086
4	C4-C5-C6-C7 -145°; C6-C7-C8-C9 35°	0.101

## N#C[C@H]1C[C@@H]1/C=C\C1CC1

conformer	shape	ΔE (eV)
1	C4-C5-C6-C7 -129°; C6-C7-C8-C9 141°	0.000
2	C4-C5-C6-C7 51°; C6-C7-C8-C9 150°	0.017
3	C4-C5-C6-C7 154°; C6-C7-C8-C9 51°	0.032
4	C4-C5-C6-C7 -34°; C6-C7-C8-C9 147°	0.103
5	C4-C5-C6-C7 70°; C6-C7-C8-C9 143°	0.144

## N[C@H]1C[C@H]([N+](=O)[O-])CC[C@H]1CO

conformer	shape	ΔE (eV)
1	H13-N1-C2-C3 -54°; C3-C4-N5-O6 117°; C9-C10-C11-O12 56°; C10-C11-O12-H26 55°; N1 on C2 axial; N5 on C4 equatorial; C11 on C10 equatorial; hydrogen bond O12-H···N1 2.02 Å	0.000
2	H13-N1-C2-C3 51°; C3-C4-N5-O6 -60°; C9-C10-C11-O12 175°; C10-C11-O12-H26 173°; N1 on C2 axial; N5 on C4 equatorial; C11 on C10 equatorial	0.031
3	H13-N1-C2-C3 -171°; C3-C4-N5-O6 -58°; C9-C10-C11-O12 58°; C10-C11-O12-H26 -174°; N1 on C2 axial; N5 on C4 equatorial; C11 on C10 equatorial; hydrogen bond N1-H···O12 2.12 Å	0.053
4	H13-N1-C2-C3 56°; C3-C4-N5-O6 120°; C9-C10-C11-O12 -66°; C10-C11-O12-H26 178°; N1 on C2 axial; N5 on C4 equatorial; C11 on C10 equatorial	0.080
5	H13-N1-C2-C3 56°; C3-C4-N5-O6 121°; C9-C10-C11-O12 -63°; C10-C11-O12-H26 -65°; N1 on C2 axial; N5 on C4 equatorial; C11 on C10 equatorial	0.089

## N[C@H]1C[C@H]([N+](=O)[O-])CC[C@@H]1CO

conformer	shape	ΔE (eV)
1	H13-N1-C2-C3 -52°; C3-C4-N5-O6 -174°; C9-C10-C11-O12 168°; C10-C11-O12-H26 51°; N1 on C2 equatorial; N5 on C4 axial; C11 on C10 equatorial; hydrogen bond O12-H···N1 1.98 Å	0.000
2	H13-N1-C2-C3 168°; C3-C4-N5-O6 50°; C9-C10-C11-O12 -72°; C10-C11-O12-H26 67°; N1 on C2 equatorial; N5 on C4 axial; C11 on C10 equatorial	0.122
3	H13-N1-C2-C3 50°; C3-C4-N5-O6 19°; C9-C10-C11-O12 -68°; C10-C11-O12-H26 175°; N1 on C2 equatorial; N5 on C4 axial; C11 on C10 equatorial	0.131
4	H13-N1-C2-C3 62°; C3-C4-N5-O6 -60°; C9-C10-C11-O12 61°; C10-C11-O12-H26 -178°; N1 on C2 axial; N5 on C4 equatorial; C11 on C10 axial	0.153
5	H13-N1-C2-C3 -56°; C3-C4-N5-O6 47°; C9-C10-C11-O12 170°; C10-C11-O12-H26 -176°; N1 on C2 equatorial; N5 on C4 axial; C11 on C10 equatorial; hydrogen bond N1-H···O12 2.16 Å	0.175